Distorted molecules, computed positions (Å) and forces (eV/Å, ±0.009). Atoms in the order of the SMILES, hydrogens last

**COC/C=C\C(=O)Cc1ccncc1**

Energy above the relaxed shape: 2.479 eV

{"atoms": ["C", "O", "C", "C", "C", "C", "O", "C", "C", "C", "C", "N", "C", "C", "H", "H", "H", "H", "H", "H", "H", "H", "H", "H", "H", "H", "H"],
 "positions": [[4.624, -0.015, 2.033], [3.95, 0.207, 0.816], [2.639, -0.311, 0.859], [1.81, -0.178, -0.249], [0.762, -0.36, -0.838], [-0.159, -1.133, 0.015], [0.124, -1.467, 1.151], [-1.512, -1.475, -0.587], [-2.347, -0.229, -0.724], [-2.716, 0.284, -1.963], [-3.473, 1.449, -2.016], [-3.877, 2.123, -0.938], [-3.515, 1.625, 0.249], [-2.76, 0.472, 0.408], [5.617, 0.412, 1.937], [4.101, 0.466, 2.865], [4.708, -1.085, 2.247], [2.648, -1.391, 1.048], [2.066, 0.139, 1.679], [2.622, 0.552, -1.137], [0.409, -0.074, -1.82], [-1.369, -1.933, -1.566], [-1.995, -2.191, 0.076], [-2.427, -0.217, -2.878], [-3.771, 1.858, -2.973], [-3.848, 2.181, 1.116], [-2.496, 0.124, 1.397]],
 "forces": [[-0.143, -0.096, 0.111], [-0.489, 0.188, -0.924], [0.161, -1.483, 3.621], [11.234, 6.55, -4.192], [-8.322, -2.691, -1.818], [-1.52, -0.496, -0.272], [0.052, 0.055, -0.093], [-0.108, -0.125, 0.154], [0.001, 0.004, 0.031], [0.016, -0.008, 0.0], [-0.013, 0.006, -0.003], [0.014, -0.009, -0.028], [-0.014, 0.023, 0.038], [0.014, -0.013, -0.04], [-0.021, 0.013, -0.058], [0.021, -0.009, 0.002], [0.006, 0.017, 0.005], [0.301, -0.124, 0.557], [0.272, -0.111, 0.48], [-1.907, -1.847, 2.388], [0.481, 0.165, 0.082], [0.014, -0.003, -0.02], [-0.045, -0.005, -0.029], [-0.009, 0.009, 0.008], [-0.002, 0.006, 0.003], [0.008, -0.011, -0.015], [-0.002, -0.003, 0.014]]}

Bond to hydrogen, length, relaxed length, force on H away from its neighbour:
C1–H15 1.085 1.085 -0.009
C1–H16 1.094 1.094 -0.012
C1–H17 1.094 1.094 -0.015
C3–H18 1.096 1.096 0.221
C3–H19 1.097 1.097 0.171
C4–H20 1.407 1.083 -3.565
C5–H21 1.082 1.082 -0.188
C8–H22 1.090 1.090 0.021
C8–H23 1.089 1.089 0.006
C10–H24 1.082 1.082 -0.013
C11–H25 1.083 1.083 0.000
C13–H26 1.082 1.082 -0.020
C14–H27 1.081 1.081 0.013

**C=C[C@H](CC)C[C@@H](C)C=C**

Energy above the relaxed shape: 0.254 eV

{"atoms": ["C", "C", "C", "C", "C", "C", "C", "C", "C", "C", "H", "H", "H", "H", "H", "H", "H", "H", "H", "H", "H", "H", "H", "H", "H", "H", "H", "H"],
 "positions": [[0.345, -2.437, 0.511], [0.94, -1.303, 0.621], [0.745, -0.139, -0.327], [2.153, 0.22, -0.976], [2.717, -0.934, -1.805], [0.178, 1.052, 0.355], [-1.243, 0.896, 0.898], [-1.702, 2.121, 1.666], [-2.189, 0.592, -0.237], [-2.951, -0.492, -0.313], [0.459, -3.227, 1.253], [-0.327, -2.676, -0.298], [1.553, -1.114, 1.498], [0.114, -0.475, -1.151], [2.854, 0.478, -0.177], [1.974, 1.093, -1.598], [3.654, -0.633, -2.239], [2.915, -1.803, -1.167], [2.045, -1.221, -2.603], [0.184, 1.914, -0.339], [0.85, 1.352, 1.2], [-1.291, 0.02, 1.57], [-2.681, 2.001, 2.048], [-1.725, 2.989, 1.015], [-1.019, 2.327, 2.482], [-2.283, 1.378, -1.003], [-2.908, -1.303, 0.398], [-3.635, -0.637, -1.178]],
 "forces": [[-1.34, -3.084, 0.149], [0.726, 2.971, 0.184], [2.056, -1.018, -0.605], [-1.235, -0.668, 0.376], [-0.02, 0.132, 0.725], [0.039, 1.448, 0.925], [-0.312, -0.852, -0.197], [0.892, 0.184, -0.486], [0.026, 0.744, 0.16], [-0.763, -0.383, -1.253], [0.101, 0.193, -0.157], [-0.062, 0.103, -0.229], [0.154, 0.088, -0.078], [-0.199, 0.042, 0.017], [-0.067, 0.123, -0.065], [0.223, 0.192, -0.092], [0.43, 0.065, -0.301], [-0.149, 0.15, -0.223], [-0.179, -0.095, -0.121], [-0.01, -0.26, 0.184], [-0.409, -0.22, -0.532], [0.195, 0.285, -0.147], [-0.986, -0.246, 0.466], [0.1, 0.213, -0.137], [0.095, 0.094, 0.19], [0.073, -0.396, 0.264], [0.077, 0.048, 0.192], [0.544, 0.14, 0.791]]}

Bond to hydrogen, length, relaxed length, force on H away from its neighbour:
C1–H11 1.090 1.080 -0.236
C1–H12 1.079 1.082 0.188
C2–H13 1.087 1.087 0.039
C3–H14 1.091 1.094 0.089
C4–H15 1.094 1.094 -0.061
C4–H16 1.087 1.093 0.170
C5–H17 1.076 1.089 0.514
C5–H18 1.096 1.089 -0.276
C5–H19 1.082 1.090 0.226
C6–H20 1.107 1.094 -0.318
C6–H21 1.121 1.094 -0.705
C7–H22 1.105 1.093 -0.324
C8–H23 1.058 1.089 1.109
C8–H24 1.085 1.091 0.250
C8–H25 1.084 1.090 0.221
C9–H26 1.102 1.088 -0.472
C10–H27 1.079 1.081 0.093
C10–H28 1.112 1.082 -0.968

**C[S@](=O)C1=CCC[C@H]1CC(=O)O**

Energy above the relaxed shape: 0.521 eV

{"atoms": ["C", "S", "O", "C", "C", "C", "C", "C", "C", "C", "O", "O", "H", "H", "H", "H", "H", "H", "H", "H", "H", "H", "H", "H"],
 "positions": [[2.125, 2.171, -0.697], [1.825, 1.102, 0.697], [2.609, -0.159, 0.424], [0.13, 0.673, 0.433], [-0.711, 1.208, -0.479], [-2.08, 0.543, -0.396], [-1.977, -0.333, 0.871], [-0.5, -0.462, 1.198], [0.11, -1.826, 0.761], [0.086, -2.043, -0.746], [-0.86, -2.422, -1.319], [1.201, -1.658, -1.343], [1.811, 1.614, -1.613], [1.509, 3.053, -0.626], [3.111, 2.412, -0.703], [-0.482, 2.025, -1.129], [-2.889, 1.275, -0.33], [-2.249, -0.039, -1.276], [-2.47, -1.25, 0.696], [-2.51, 0.174, 1.697], [-0.28, -0.403, 2.227], [-0.56, -2.632, 1.225], [1.034, -1.937, 1.17], [1.879, -1.23, -0.722]],
 "forces": [[-3.427, -1.352, -1.064], [0.212, -0.439, 0.318], [-0.057, 0.216, -0.008], [-0.512, 0.747, -0.943], [-0.237, -0.632, 1.131], [0.571, 0.82, 0.525], [-0.503, 1.569, 0.24], [0.737, -0.883, -1.287], [-3.944, -1.146, -0.006], [2.167, 1.576, 2.667], [-2.361, -1.148, -1.788], [1.463, 0.452, -0.421], [0.498, 0.374, 0.643], [-0.116, 0.35, 0.214], [2.866, 0.584, 0.016], [0.079, 0.188, -0.382], [0.113, -0.015, 0.002], [-0.101, -0.474, -0.644], [-0.298, -1.183, -0.02], [0.329, -0.198, -0.323], [0.033, 0.256, 1.336], [0.867, 1.036, -0.666], [2.69, -0.221, 0.905], [-1.072, -0.478, -0.448]]}

Bond to hydrogen, length, relaxed length, force on H away from its neighbour:
C1–H13 1.117 1.087 -0.854
C1–H14 1.078 1.087 0.367
C1–H15 1.015 1.087 2.923
C5–H16 1.069 1.080 0.393
C6–H17 1.093 1.090 -0.094
C6–H18 1.068 1.091 0.805
C7–H19 1.056 1.087 1.170
C7–H20 1.106 1.089 -0.491
C8–H21 1.054 1.091 1.326
C9–H22 1.146 1.088 -1.505
C9–H23 1.017 1.088 2.833
O12–H24 1.014 0.982 -1.193

**COCOC(=N)CCCO**

Energy above the relaxed shape: 8.471 eV

{"atoms": ["C", "O", "C", "O", "C", "N", "C", "C", "C", "O", "H", "H", "H", "H", "H", "H", "H", "H", "H", "H", "H", "H", "H"],
 "positions": [[-1.842, 1.375, -1.721], [-2.609, 0.786, -0.761], [-2.178, 0.983, 0.339], [-0.939, -0.318, 0.309], [0.066, -0.287, 1.486], [-0.301, 0.637, 2.28], [1.145, -1.194, 1.387], [2.166, -0.961, 0.426], [1.744, -0.159, -0.965], [0.84, -1.074, -1.799], [-0.957, 0.774, -2.076], [-1.694, 2.201, -1.521], [-2.556, 1.234, -2.69], [-2.711, 0.345, 1.237], [-1.587, 1.678, 0.607], [0.434, 0.396, 3.199], [1.41, -1.832, 2.311], [0.582, -2.186, 0.599], [2.913, -1.677, 0.292], [2.615, -0.086, 1.116], [2.428, 0.045, -1.634], [1.295, 0.852, -0.794], [-0.028, -1.075, -1.273]],
 "forces": [[-3.389, -14.551, -9.452], [-3.927, -1.011, -4.975], [-0.852, -9.622, 8.41], [2.803, 0.386, 2.539], [-5.674, 2.56, -3.51], [3.653, -1.745, 4.381], [-3.424, -8.574, -1.337], [2.504, 7.681, -0.609], [-4.908, -3.101, 3.167], [-0.573, 1.66, 2.458], [-0.599, 0.595, 1.181], [2.865, 14.39, 3.103], [1.741, 1.076, 1.953], [0.73, 2.505, -2.244], [3.785, 5.56, 1.656], [-2.34, 1.499, -2.736], [-0.164, 1.608, -1.251], [0.556, 2.079, 2.667], [0.691, -1.289, -0.273], [0.798, -1.041, -2.107], [4.398, 0.382, -2.696], [-0.267, -1.117, 0.476], [1.594, 0.07, -0.801]]}

Bond to hydrogen, length, relaxed length, force on H away from its neighbour:
C1–H11 1.127 1.091 -1.160
C1–H12 0.863 1.092 14.989
C1–H13 1.212 1.085 -2.713
C3–H14 1.224 1.086 -3.271
C3–H15 0.951 1.093 6.883
N6–H16 1.201 1.015 -3.826
C7–H17 1.154 1.088 -1.929
C7–H18 1.386 1.090 -3.229
C8–H19 1.043 1.090 1.414
C8–H20 1.201 1.093 -1.670
C9–H21 0.978 1.089 4.998
C9–H22 1.119 1.094 -0.829
O10–H23 1.015 0.962 -1.778

**C=CCCC(O)(O)N(C)C**

Energy above the relaxed shape: 1.295 eV

{"atoms": ["C", "C", "C", "C", "C", "O", "O", "N", "C", "C", "H", "H", "H", "H", "H", "H", "H", "H", "H", "H", "H", "H", "H", "H", "H"],
 "positions": [[-0.408, -1.584, 3.133], [-1.126, -0.65, 2.299], [-1.551, -0.932, 0.912], [-0.993, 0.03, -0.156], [0.519, -0.151, -0.311], [1.307, 0.267, 0.778], [0.763, -1.467, -0.652], [1.153, 0.705, -1.381], [0.51, 0.446, -2.623], [1.106, 2.066, -1.115], [-0.19, -1.247, 4.142], [-0.214, -2.506, 2.751], [-1.438, 0.232, 2.696], [-1.216, -1.967, 0.627], [-2.598, -0.919, 0.841], [-1.091, 0.99, 0.112], [-1.458, -0.177, -1.072], [0.935, -0.207, 1.568], [1.769, -1.437, -0.819], [-0.507, 0.904, -2.727], [1.148, 0.903, -3.415], [0.383, -0.588, -2.875], [1.573, 2.33, -0.14], [0.053, 2.538, -1.033], [1.572, 2.622, -1.856]],
 "forces": [[-3.101, 5.798, -1.635], [2.684, -5.101, 1.71], [1.777, -1.275, -0.882], [1.884, -3.265, 1.091], [1.359, 1.349, -1.045], [-1.35, -1.294, 1.603], [2.495, -0.144, -0.184], [-1.27, -2.703, 0.563], [-0.247, 1.093, -2.252], [-1.636, 2.499, 3.035], [0.123, -0.48, -0.157], [0.843, -2.43, -0.713], [-0.577, 2.568, 1.247], [-0.391, 0.874, 0.257], [-1.583, 0.076, 0.013], [-0.913, 3.607, 0.936], [-0.636, -0.176, -1.27], [0.605, 0.637, -0.812], [-2.198, -0.378, 0.296], [0.56, -0.023, 0.186], [-0.559, -0.301, 0.332], [0.252, -0.571, 0.243], [-0.119, -0.38, -0.786], [0.953, -0.833, -0.269], [1.045, 0.855, -1.51]]}

Bond to hydrogen, length, relaxed length, force on H away from its neighbour:
C1–H11 1.086 1.081 -0.270
C1–H12 1.017 1.082 2.632
C2–H13 1.016 1.086 2.893
C3–H14 1.125 1.089 -0.986
C3–H15 1.049 1.094 1.579
C4–H16 1.002 1.091 3.797
C4–H17 1.048 1.091 1.427
O6–H18 0.994 0.963 -1.176
O7–H19 1.020 0.963 -2.227
C9–H20 1.120 1.099 -0.535
C9–H21 1.115 1.089 -0.679
C9–H22 1.072 1.085 0.464
C10–H23 1.113 1.083 -0.829
C10–H24 1.157 1.099 -1.226
C10–H25 1.037 1.089 2.007

**COc1ccc([C@H]2C[C@H]2[S@](C)=O)cc1**

Energy above the relaxed shape: 1.851 eV

{"atoms": ["C", "O", "C", "C", "C", "C", "C", "C", "C", "S", "C", "O", "C", "C", "H", "H", "H", "H", "H", "H", "H", "H", "H", "H", "H", "H", "H", "H"],
 "positions": [[0.901, 4.596, -0.733], [0.296, 3.657, -1.564], [-0.11, 2.489, -1.064], [0.061, 2.163, 0.332], [-0.357, 0.974, 0.797], [-0.943, -0.086, -0.177], [-1.535, -1.305, 0.382], [-1.219, -2.529, -0.375], [-0.543, -2.375, 0.924], [1.198, -2.05, 0.993], [1.636, -3.733, 1.071], [1.493, -1.368, 2.35], [-1.131, 0.277, -1.482], [-0.692, 1.649, -1.918], [1.222, 5.436, -1.252], [1.894, 4.142, -0.275], [0.339, 4.932, 0.146], [0.583, 2.808, 0.996], [-0.231, 0.586, 1.808], [-2.419, -1.2, 0.854], [-0.598, -2.41, -1.296], [-1.948, -3.432, -0.444], [-0.912, -2.876, 1.819], [2.744, -3.765, 1.195], [1.214, -4.17, 1.98], [1.289, -4.233, 0.258], [-1.61, -0.287, -2.137], [-0.759, 1.843, -2.961]],
 "forces": [[2.419, -2.084, 2.83], [0.068, 1.482, -0.822], [0.512, 0.367, 2.284], [-0.025, 0.174, -1.099], [-1.405, -3.994, -1.872], [0.442, 3.465, 1.77], [3.895, -0.717, -1.317], [-1.142, -3.018, -1.797], [-0.611, 0.935, 1.101], [-0.168, 2.58, 1.564], [2.2, 0.376, 3.447], [-0.433, -1.5, -2.114], [2.949, 5.391, 2.613], [-1.349, -4.449, -0.129], [0.144, 1.263, -1.432], [-1.735, 0.741, -0.807], [-0.455, -0.286, -0.34], [0.149, 0.6, 0.292], [0.136, 0.551, -0.155], [-2.696, 0.074, 1.652], [-0.608, -0.081, 0.946], [1.179, 1.876, 0.049], [0.172, -0.235, -0.345], [-0.819, -0.111, -0.4], [-0.049, 0.049, -0.034], [-0.777, -1.372, -2.546], [-1.881, -2.58, -2.824], [-0.11, 0.506, -0.511]]}

Bond to hydrogen, length, relaxed length, force on H away from its neighbour:
C1–H15 1.038 1.085 1.782
C1–H16 1.184 1.092 -2.051
C1–H17 1.096 1.092 -0.127
C4–H18 1.063 1.078 0.620
C5–H19 1.090 1.082 -0.324
C7–H20 1.008 1.084 3.147
C8–H21 1.117 1.082 -1.126
C8–H22 1.163 1.079 -2.199
C9–H23 1.090 1.083 -0.233
C11–H24 1.115 1.087 -0.855
C11–H25 1.093 1.087 -0.029
C11–H26 1.016 1.088 2.979
C13–H27 0.988 1.083 4.256
C14–H28 1.063 1.081 0.601

**O=S1(=O)CCC=C1[SiH3]**

Energy above the relaxed shape: 0.208 eV

{"atoms": ["O", "S", "O", "C", "C", "C", "C", "Si", "H", "H", "H", "H", "H", "H", "H", "H"],
 "positions": [[-1.466, 1.302, -1.448], [-0.694, 1.169, -0.25], [-1.132, 1.838, 0.91], [1.01, 1.501, -0.531], [1.781, 0.423, 0.166], [0.887, -0.781, 0.353], [-0.432, -0.535, 0.117], [-1.834, -1.768, 0.206], [1.227, 2.509, -0.13], [1.128, 1.53, -1.601], [2.151, 0.703, 1.16], [2.68, 0.145, -0.413], [1.207, -1.723, 0.59], [-1.23, -2.995, 0.693], [-2.452, -1.96, -1.112], [-2.837, -1.285, 1.162]],
 "forces": [[0.061, 0.01, -0.202], [-0.055, -1.124, -0.995], [-0.481, 0.792, 1.478], [0.212, 1.555, 0.315], [1.385, -1.176, 0.358], [-2.522, 2.855, -1.4], [0.713, -0.523, 0.265], [-0.027, 0.482, -0.003], [-0.188, -0.512, -0.226], [0.242, -0.224, -0.353], [-0.109, 0.277, -0.22], [-0.376, 0.1, 0.217], [1.057, -2.081, 0.675], [0.148, -0.42, 0.099], [0.03, -0.016, -0.045], [-0.088, 0.007, 0.038]]}

Bond to hydrogen, length, relaxed length, force on H away from its neighbour:
C4–H9 1.106 1.086 -0.585
C4–H10 1.077 1.088 0.371
C5–H11 1.097 1.092 -0.165
C5–H12 1.105 1.088 -0.445
C6–H13 1.023 1.083 2.404
Si8–H14 1.452 1.474 0.450
Si8–H15 1.468 1.471 0.030
Si8–H16 1.467 1.471 0.087